Enthalpies of homolysis, computed (isolated molecules, 298.15 K, ±2 kJ/mol):

**CC(=O)C1C=CCCC1C(C)=O**

| bond | radicals formed | enthalpy of homolysis (kJ/mol) |
| --- | --- | --- |
| C-C | [CH3] (methyl radical) + CC(=O)C1CCC=CC1[C]=O | 355.8 |
| C-C | C[C]=O (acetyl radical) + CC(=O)C1[CH]C=CCC1 | 287.1 |
| C-C | CC(=O)C1[CH]CCC=C1 + C[C]=O (acetyl radical) | 351.5 |
| C-C | CC(=O)C1C=CCCC1[C]=O + [CH3] (methyl radical) | 357.9 |
| C-H | [CH2]C(=O)C1C=CCCC1C(C)=O + [H] (hydrogen atom) | 402.1 |
| C-H | CC(=O)[C]1C=CCCC1C(C)=O + [H] (hydrogen atom) | 325.2 |
| C-H | CC(=O)C1[C]=CCCC1C(C)=O + [H] (hydrogen atom) | 456.0 |
| C-H | CC(=O)C1C=[C]CCC1C(C)=O + [H] (hydrogen atom) | 458.7 |
| C-H | CC(=O)C1C=C[CH]CC1C(C)=O + [H] (hydrogen atom) | 350.8 |
| C-H | CC(=O)C1[CH]CC=CC1C(C)=O + [H] (hydrogen atom) | 415.7 |
| C-H | CC(=O)[C]1CCC=CC1C(C)=O + [H] (hydrogen atom) | 374.3 |
| C-H | [CH2]C(=O)C1CCC=CC1C(C)=O + [H] (hydrogen atom) | 403.5 |

**CC(=O)C1C=CCCC1C1CC1**

| bond | radicals formed | enthalpy of homolysis (kJ/mol) |
| --- | --- | --- |
| C-C | [CH3] (methyl radical) + O=[C]C1C=CCCC1C1CC1 | 352.6 |
| C-C | C[C]=O (acetyl radical) + [CH]1C=CCCC1C1CC1 | 284.0 |
| C-C | CC(=O)C1[CH]CCC=C1 + [CH]1CC1 | 410.9 |
| C-H | [CH2]C(=O)C1C=CCCC1C1CC1 + [H] (hydrogen atom) | 403.8 |
| C-H | CC(=O)[C]1C=CCCC1C1CC1 + [H] (hydrogen atom) | 321.2 |
| C-H | CC(=O)C1[C]=CCCC1C1CC1 + [H] (hydrogen atom) | 456.1 |
| C-H | CC(=O)C1C=[C]CCC1C1CC1 + [H] (hydrogen atom) | 456.3 |
| C-H | CC(=O)C1C=C[CH]CC1C1CC1 + [H] (hydrogen atom) | 350.3 |
| C-H | CC(=O)C1C=CC[CH]C1C1CC1 + [H] (hydrogen atom) | 415.1 |
| C-H | CC(=O)C1C=CCC[C]1C1CC1 + [H] (hydrogen atom) | 400.1 |
| C-H | CC(=O)C1C=CCCC1[C]1CC1 + [H] (hydrogen atom) | 443.9 |
| C-H | CC(=O)C1C=CCCC1C1[CH]C1 + [H] (hydrogen atom) | 455.6 |